Bond dissociation enthalpies, computed (gas phase, 298.15 K, ±0.5 kcal/mol)

C#CN1CCOC(C(F)(F)F)C1

| bond | radicals formed | bond dissociation enthalpy (kcal/mol) |
| --- | --- | --- |
| C-N | [C]#C + FC(F)(F)C1C[N]CCO1 | 114.1 |
| C-C | C#CN1C[CH]OCC1 + F[C](F)F | 95.5 |
| C-F | C#CN1CCOC([C](F)F)C1 + [F] | 127.2 |
| C-H | [C]#CN1CCOC(C(F)(F)F)C1 + [H] | 115.4 |
| C-H | C#CN1[CH]COC(C(F)(F)F)C1 + [H] | 94.9 |
| C-H | C#CN1C[CH]OC(C(F)(F)F)C1 + [H] | 98.2 |
| C-H | C#CN1CCO[C](C(F)(F)F)C1 + [H] | 96.9 |
| C-H | C#CN1[CH]C(C(F)(F)F)OCC1 + [H] | 94.8 |

C#CN1CCOC(C(N)=O)C1

| bond | radicals formed | bond dissociation enthalpy (kcal/mol) |
| --- | --- | --- |
| C-N | [C]#C + NC(=O)C1C[N]CCO1 | 114.4 |
| C-C | C#CN1C[CH]OCC1 + N[C]=O | 87.0 |
| C-N | C#CN1CCOC([C]=O)C1 + [NH2] | 103.2 |
| C-H | [C]#CN1CCOC(C(N)=O)C1 + [H] | 114.9 |
| C-H | C#CN1[CH]COC(C(N)=O)C1 + [H] | 94.3 |
| C-H | C#CN1C[CH]OC(C(N)=O)C1 + [H] | 98.2 |
| C-H | C#CN1CCO[C](C(N)=O)C1 + [H] | 90.4 |
| N-H | C#CN1CCOC(C([NH])=O)C1 + [H] | 116.4 |
| C-H | C#CN1[CH]C(C(N)=O)OCC1 + [H] | 94.7 |

C#CN1CCOC(C)C1

| bond | radicals formed | bond dissociation enthalpy (kcal/mol) |
| --- | --- | --- |
| C-N | [C]#C + CC1C[N]CCO1 | 114.2 |
| C-C | C#CN1C[CH]OCC1 + [CH3] | 90.2 |
| C-H | [C]#CN1CCOC(C)C1 + [H] | 113.6 |
| C-H | C#CN1[CH]COC(C)C1 + [H] | 94.5 |
| C-H | C#CN1C[CH]OC(C)C1 + [H] | 97.4 |
| C-H | C#CN1CCO[C](C)C1 + [H] | 96.2 |
| C-H | C#CN1CCOC([CH2])C1 + [H] | 103.0 |
| C-H | C#CN1[CH]C(C)OCC1 + [H] | 94.6 |

C#CN1CCOC(C2CC2)C1

| bond | radicals formed | bond dissociation enthalpy (kcal/mol) |
| --- | --- | --- |
| C-N | [C]#C + C1COC(C2CC2)C[N]1 | 114.2 |
| C-C | C#CN1C[CH]OCC1 + [CH]1CC1 | 98.6 |
| C-H | [C]#CN1CCOC(C2CC2)C1 + [H] | 113.4 |
| C-H | C#CN1[CH]COC(C2CC2)C1 + [H] | 94.5 |
| C-H | C#CN1C[CH]OC(C2CC2)C1 + [H] | 97.3 |
| C-H | C#CN1CCO[C](C2CC2)C1 + [H] | 94.9 |
| C-H | C#CN1CCOC([C]2CC2)C1 + [H] | 107.9 |
| C-H | C#CN1CCOC(C2[CH]C2)C1 + [H] | 109.0 |
| C-H | C#CN1[CH]C(C2CC2)OCC1 + [H] | 94.5 |